**Geometry and vibrations (computed, gas phase, Å, at the energy minimum)**

ClC/C=C/c1ccncc1, C8H8ClN

18
ClC/C=C/c1ccncc1 C8H8ClN
C 0.11 -1.82 0.45
C 0.11 2.53 1.16
H 0.34 -1.57 1.48
H -0.19 -3.44 -0.91
H -0.46 3.51 -1.88
C -0.10 0.57 -0.22
H 0.28 2.99 2.12
C -0.29 2.82 -1.06
H -0.32 -1.18 -1.48
Cl 1.67 -4.02 0.40
H -0.48 1.07 -2.28
N -0.09 3.37 0.14
H -0.63 -3.81 0.77
C 0.12 1.15 1.03
C -0.11 -0.87 -0.46
C 0.06 -3.27 0.13
C -0.31 1.45 -1.29
H 0.29 0.54 1.91

Harmonic vibrations (cm^-1): 14, 67, 93, 146, 251, 299, 353, 382, 441, 534, 609, 677, 720, 752, 809, 840, 871, 885, 942, 977, 994, 1004, 1008, 1089, 1104, 1111, 1182, 1232, 1247, 1265, 1281, 1332, 1344, 1375, 1445, 1492, 1532, 1602, 1644, 1707, 3090, 3147, 3153, 3173, 3175, 3179, 3192, 3204
Zero-point energy: 371 kJ/mol
Entropy at 298.15 K (vibrations below 60 cm^-1 counted as 60): 403.1 J/(mol K)
Rotational constants (GHz): 3.954, 0.411, 0.390

NC/C=C\CCl, C4H8ClN

14
NC/C=C\CCl C4H8ClN
H -2.17 -0.69 -0.28
C -0.24 -1.02 -0.83
C 0.70 1.11 0.21
N -1.68 -1.21 -1.00
H 0.06 -1.52 0.09
H -1.98 -0.82 -1.88
H -0.02 0.97 -1.73
Cl -0.05 1.24 2.80
H 0.26 -1.53 -1.65
H 0.95 -0.52 1.60
H 0.90 2.17 0.08
H 2.05 0.84 1.85
C 1.05 0.56 1.54
C 0.18 0.42 -0.81

Harmonic vibrations (cm^-1): 23, 69, 200, 247, 299, 327, 522, 545, 702, 784, 855, 900, 943, 986, 1007, 1078, 1100, 1165, 1226, 1282, 1291, 1360, 1391, 1442, 1489, 1510, 1665, 1706, 3058, 3103, 3112, 3140, 3167, 3181, 3495, 3580
Zero-point energy: 311 kJ/mol
Entropy at 298.15 K (vibrations below 60 cm^-1 counted as 60): 359.3 J/(mol K)
Rotational constants (GHz): 5.421, 1.292, 1.150

N#CC/C=C/CO, C5H7NO

14
N#CC/C=C/CO C5H7NO
H 1.10 0.40 -0.88
H -1.66 2.79 0.97
O -1.38 1.88 0.84
C 1.31 -2.09 -0.77
H -0.50 2.34 -0.98
N 2.23 -2.14 -1.47
H 0.40 -2.44 1.07
C -0.33 -0.57 0.31
C 0.23 0.50 -0.23
C -0.25 1.89 -0.01
C 0.14 -1.99 0.11
H -0.66 -2.59 -0.32
H -1.19 -0.45 0.96
H 0.56 2.49 0.42

Harmonic vibrations (cm^-1): 66, 121, 181, 211, 216, 265, 360, 361, 573, 699, 729, 863, 962, 964, 999, 1048, 1052, 1141, 1208, 1241, 1270, 1314, 1339, 1367, 1462, 1475, 1515, 1738, 2301, 2999, 3028, 3052, 3088, 3162, 3198, 3870
Zero-point energy: 296 kJ/mol
Entropy at 298.15 K (vibrations below 60 cm^-1 counted as 60): 364.2 J/(mol K)
Rotational constants (GHz): 7.666, 1.222, 1.068

NC(=O)/C=C\CO, C4H7NO2

14
NC(=O)/C=C\CO C4H7NO2
H 2.87 -0.05 -0.94
C -1.01 0.03 -0.90
H -2.90 0.45 -0.00
H -1.53 1.27 0.76
N 2.52 -0.05 0.00
C -1.86 0.33 0.31
H 3.16 0.03 0.77
H -0.96 -0.69 1.64
C 1.19 -0.06 0.28
O 0.78 -0.01 1.43
O -1.86 -0.70 1.27
C 0.32 -0.15 -0.92
H 0.80 -0.36 -1.86
H -1.52 -0.04 -1.85

Harmonic vibrations (cm^-1): 44, 128, 188, 222, 244, 346, 431, 523, 588, 664, 696, 734, 815, 875, 930, 994, 1037, 1094, 1108, 1233, 1270, 1332, 1389, 1460, 1470, 1504, 1629, 1684, 1739, 3017, 3110, 3154, 3175, 3615, 3702, 3756
Zero-point energy: 298 kJ/mol
Entropy at 298.15 K (vibrations below 60 cm^-1 counted as 60): 358.3 J/(mol K)
Rotational constants (GHz): 5.378, 1.867, 1.466